Conformers, calculated (gas phase, atoms numbered as in the SMILES, hydrogens last, from a machine-learned potential, ±0.004 eV):

CC(=O)[C@H]1CC[C@H]2NCO[C@H](C(=O)O[C@@]34C[C@@H]3CCCS4)[C@@H]21

conformer: shape | relative energy (eV)
1: C1-C2-C4-C5 -82°; O10-C11-C12-O13 -26°; C11-C12-O14-C15 169°; C12-O14-C15-C16 88° | 0.000
2: C1-C2-C4-C5 78°; O10-C11-C12-O13 -30°; C11-C12-O14-C15 175°; C12-O14-C15-C16 79° | 0.004
3: C1-C2-C4-C5 -82°; O10-C11-C12-O13 -31°; C11-C12-O14-C15 179°; C12-O14-C15-C16 -139° | 0.009
4: C1-C2-C4-C5 166°; O10-C11-C12-O13 -135°; C11-C12-O14-C15 -176°; C12-O14-C15-C16 -142° | 0.076
5: C1-C2-C4-C5 -33°; O10-C11-C12-O13 -84°; C11-C12-O14-C15 178°; C12-O14-C15-C16 -141° | 0.081

CC(=O)[C@H]1CC[C@H]2S[C@H]2C1

conformer: shape; relative energy (eV)
1: C1-C2-C4-C5 -169°; 0.000
2: C1-C2-C4-C5 177°; 0.006
3: C1-C2-C4-C5 -40°; 0.006
4: C1-C2-C4-C5 16°; 0.080
5: C1-C2-C4-C5 153°; 0.115

CC(=O)[C@H]1CC[C@H]2S[C@@H]2C1

conformer: shape | relative energy (eV)
1: C1-C2-C4-C5 153°; C2 on C4 axial; S8 on C7 equatorial; S8 on C9 equatorial | 0.000
2: C1-C2-C4-C5 76°; C2 on C4 axial; S8 on C7 equatorial; S8 on C9 equatorial | 0.042
3: C1-C2-C4-C5 163° | 0.100
4: C1-C2-C4-C5 -52° | 0.144
5: C1-C2-C4-C5 -57° | 0.151

CC(=O)[C@H]1CC[C@@H]2S[C@H]2C1

1: C1-C2-C4-C5 158°; C2 on C4 equatorial; S8 on C7 equatorial; S8 on C9 equatorial | 0.000
2: C1-C2-C4-C5 -84°; C2 on C4 equatorial; S8 on C7 equatorial; S8 on C9 equatorial | 0.037
3: C1-C2-C4-C5 160° | 0.093

CC(=O)[C@H]1CC[C@@H]2S[C@@H]2C1

conformer: shape; relative energy (eV)
1: C1-C2-C4-C5 66°; 0.000
2: C1-C2-C4-C5 73°; 0.005
3: C1-C2-C4-C5 86°; 0.010
4: C1-C2-C4-C5 73°; 0.065
5: C1-C2-C4-C5 -166°; 0.081

CC(=O)[C@H]1CC[C@H]2SCNC[C@H](N(C)C)[C@]21B(O)O

conformer: shape | relative energy (eV)
1: C1-C2-C4-C5 106°; C11-C12-N13-C14 -63°; C12-C16-B17-O18 -60°; C16-B17-O18-H41 2°; C16-B17-O19-H42 177°; hydrogen bond O18-H···N10 1.74 Å | 0.000
2: C1-C2-C4-C5 137°; C11-C12-N13-C14 74°; C12-C16-B17-O18 -62°; C16-B17-O18-H41 0°; C16-B17-O19-H42 177°; hydrogen bond O18-H···N10 1.83 Å | 0.065
3: C1-C2-C4-C5 167°; C11-C12-N13-C14 85°; C12-C16-B17-O18 162°; C16-B17-O18-H41 174°; C16-B17-O19-H42 -171° | 0.542